Bonds broken and formed (calculated, isolated molecules, 298.15 K, bond dissociation enthalpies in kJ/mol, ±1.9 kJ/mol):

C=CCC(O)CO + Cl (hydrogen chloride) -> C=CCC(O)Cl + CO (methanol)
Broken: C-C in C=CCC(O)CO 356, Cl-H in Cl (hydrogen chloride) 431
Formed: C-Cl in C=CCC(O)Cl 352, C-H in CO (methanol) 402
ΔH = 787 - 754 = 33 kJ/mol